Computed molecules in contact (gas phase, best geometry found, against the relaxed molecules far apart, ±0.1 kcal/mol)

| pair | binding energy (kcal/mol) | closest contact |
| --- | --- | --- |
| NCC=S with CNC(C)=O | 6.4 | H···O 2.07 Å |